## Conformers (calculated, isolated molecules, atoms numbered as in the SMILES, hydrogens last, machine-learned potential, ±0.1 kcal/mol)

### NNc1nc(NS(=O)(=O)c2conn2)no1

conformer: shape | relative energy (kcal/mol)
- 1: H17-N1-N2-C3 78°; N1-N2-C3-N4 -12°; N4-C5-N6-S7 174°; C5-N6-S7-O8 54°; N6-S7-C10-C11 102° | 0.00
- 2: H17-N1-N2-C3 44°; N1-N2-C3-N4 -168°; N4-C5-N6-S7 173°; C5-N6-S7-O8 -173°; N6-S7-C10-C11 103° | 0.77
- 3: H17-N1-N2-C3 80°; N1-N2-C3-N4 -14°; N4-C5-N6-S7 -5°; C5-N6-S7-O8 52°; N6-S7-C10-C11 115° | 0.84
- 4: H17-N1-N2-C3 75°; N1-N2-C3-N4 168°; N4-C5-N6-S7 3°; C5-N6-S7-O8 174°; N6-S7-C10-C11 -112° | 1.49
- 5: H17-N1-N2-C3 38°; N1-N2-C3-N4 12°; N4-C5-N6-S7 40°; C5-N6-S7-O8 30°; N6-S7-C10-C11 -97° | 2.51

### c1ccc2c(c1)C[C@@H]1CCCO[C@@H]1C2

- 1: C7 on C8 axial; C14 on C13 equatorial | 0.00
- 2: C7 on C8 equatorial; C14 on C13 axial | 1.83
- 3: differs in other angles | 3.48
- 4: differs in other angles | 4.42

### c1ccc2c(c1)C[C@@H]1CCCO[C@H]1C2

- 1: C7 on C8 equatorial; C14 on C13 equatorial | 0.00
- 2: differs in other angles | 6.36

### O=C(N[C@@H]1CCCS1)[C@@H]1NCc2ccc([N+](=O)[O-])cc2N1

- 1: O1-C2-N3-C4 3°; C2-N3-C4-C5 -78°; O1-C2-C9-N10 158°; C14-C15-N16-O17 -178° | 0.00
- 2: O1-C2-N3-C4 4°; C2-N3-C4-C5 -81°; O1-C2-C9-N10 142°; C14-C15-N16-O17 3° | 0.59
- 3: O1-C2-N3-C4 5°; C2-N3-C4-C5 -102°; O1-C2-C9-N10 157°; C14-C15-N16-O17 -180° | 1.19
- 4: O1-C2-N3-C4 3°; C2-N3-C4-C5 -92°; O1-C2-C9-N10 143°; C14-C15-N16-O17 2° | 1.77
- 5: O1-C2-N3-C4 -1°; C2-N3-C4-C5 -90°; O1-C2-C9-N10 150°; C14-C15-N16-O17 180° | 2.18

### O=[N+]([O-])C[SiH2]Cc1ccccc1

- 1: O1-N2-C4-Si5 74°; N2-C4-Si5-C6 -72°; C4-Si5-C6-C7 -60°; Si5-C6-C7-C8 93° | 0.00
- 2: O1-N2-C4-Si5 -93°; N2-C4-Si5-C6 -56°; C4-Si5-C6-C7 -178°; Si5-C6-C7-C8 89° | 1.51
- 3: O1-N2-C4-Si5 83°; N2-C4-Si5-C6 171°; C4-Si5-C6-C7 52°; Si5-C6-C7-C8 77° | 1.74
- 4: O1-N2-C4-Si5 74°; N2-C4-Si5-C6 50°; C4-Si5-C6-C7 -80°; Si5-C6-C7-C8 101° | 2.17
- 5: O1-N2-C4-Si5 90°; N2-C4-Si5-C6 -180°; C4-Si5-C6-C7 180°; Si5-C6-C7-C8 -89° | 2.58

### C=C[C@@H](C=O)S/C=C/S

- 1: C1-C2-C3-C4 129°; C2-C3-C4-O5 21°; C2-C3-S6-C7 -60°; C3-S6-C7-C8 125°; C7-C8-S9-H17 1° | 0.00
- 2: C1-C2-C3-C4 127°; C2-C3-C4-O5 -140°; C2-C3-S6-C7 176°; C3-S6-C7-C8 -128°; C7-C8-S9-H17 0° | 0.31
- 3: C1-C2-C3-C4 129°; C2-C3-C4-O5 19°; C2-C3-S6-C7 -59°; C3-S6-C7-C8 130°; C7-C8-S9-H17 157° | 0.35
- 4: C1-C2-C3-C4 -11°; C2-C3-C4-O5 23°; C2-C3-S6-C7 -62°; C3-S6-C7-C8 -125°; C7-C8-S9-H17 -2° | 1.19
- 5: C1-C2-C3-C4 139°; C2-C3-C4-O5 9°; C2-C3-S6-C7 78°; C3-S6-C7-C8 -106°; C7-C8-S9-H17 0° | 1.49